Reaction energies, calculated (isolated molecules, 298.15 K, ±2 kJ/mol)

| reaction | type | ΔH (kJ/mol) | ΔG (kJ/mol) |
| --- | --- | --- | --- |
| CCC(Cl)NC(C)=O + methane, C ⇌ CC(=O)NCCl + propane, CCC | exchange of groups with methane | 34 | 30 |
| CCC(Cl)NC(C)=O + water, O ⇌ CCC(O)NC(C)=O + hydrogen chloride, Cl | exchange of chlorine for hydroxyl | 1 | 5 |
| CCC(Cl)NC(C)=O + methane, C ⇌ ethane, CC + CCC(Cl)NC=O | exchange of groups with methane | 39 | 38 |
| CCC(Cl)NC(C)=O + water, O ⇌ acetic acid, CC(=O)O + CCC(N)Cl | hydrolysis of the C(=O)-N bond | 5 | 1 |
| CCC(Cl)NC(C)=O ⇌ CC=CNC(C)=O + hydrogen chloride, Cl | loss of hydrogen chloride | 56 | 11 |
| CCC(Cl)NC(C)=O + chlorine, ClCl ⇌ CCC(Cl)NC(=O)CCl + hydrogen chloride, Cl | chlorination of a saturated carbon | -111 | -106 |
| CCC(Cl)NC(C)=O + chlorine, ClCl ⇌ CCC(Cl)(Cl)NC(C)=O + hydrogen chloride, Cl | chlorination of a saturated carbon | -104 | -99 |
| CCC(Cl)S(C)(=O)=O + water, O ⇌ CCC(O)S(C)(=O)=O + hydrogen chloride, Cl | exchange of chlorine for hydroxyl | 3 | 5 |
| CCC(Cl)S(C)(=O)=O + chlorine, ClCl ⇌ CC(Cl)C(Cl)S(C)(=O)=O + hydrogen chloride, Cl | chlorination of a saturated carbon | -114 | -110 |
| CCC(Cl)S(C)(=O)=O + chlorine, ClCl ⇌ CCC(Cl)S(=O)(=O)CCl + hydrogen chloride, Cl | chlorination of a saturated carbon | -92 | -88 |
| CCC(Cl)S(C)(=O)=O ⇌ CC=CS(C)(=O)=O + hydrogen chloride, Cl | loss of hydrogen chloride | 53 | 7 |
| CCC(Cl)S(C)(=O)=O + methane, C ⇌ ethane, CC + CC(Cl)S(C)(=O)=O | exchange of groups with methane | 12 | 8 |
| CCC(O)Cl + methane, C ⇌ ethane, CC + CC(O)Cl | exchange of groups with methane | 12 | 8 |
| CCC(O)Cl ⇌ CC=CCl + water, O | loss of water | 56 | 8 |
| CCC(O)Cl + water, O ⇌ CCC(O)O + hydrogen chloride, Cl | exchange of chlorine for hydroxyl | 1 | 3 |
| CCC(O)Cl + methane, C ⇌ propane, CCC + OCCl | exchange of groups with methane | 35 | 28 |
| CCC(O)Cl + chlorine, ClCl ⇌ CCC(O)(Cl)Cl + hydrogen chloride, Cl | chlorination of a saturated carbon | -125 | -121 |
| CCC(O)Cl + chlorine, ClCl ⇌ OC(Cl)CCCl + hydrogen chloride, Cl | chlorination of a saturated carbon | -119 | -117 |
| CCC(O)Cl ⇌ CCC(=O)Cl + hydrogen, [H][H] | loss of hydrogen from the alcohol | 44 | 6 |
| CCC(O)Cl ⇌ CC=CO + hydrogen chloride, Cl | loss of hydrogen chloride | 67 | 20 |
| CCC(S)Cl ⇌ CC=CS + hydrogen chloride, Cl | loss of hydrogen chloride | 54 | 9 |
| CCC(S)Cl + methane, C ⇌ propane, CCC + SCCl | exchange of groups with methane | 26 | 19 |
| CCC(S)Cl + chlorine, ClCl ⇌ CCC(S)(Cl)Cl + hydrogen chloride, Cl | chlorination of a saturated carbon | -107 | -103 |
| CCC(S)Cl + water, O ⇌ CCC(O)S + hydrogen chloride, Cl | exchange of chlorine for hydroxyl | 8 | 10 |
| CCC(S)Cl + chlorine, ClCl ⇌ SC(Cl)CCCl + hydrogen chloride, Cl | chlorination of a saturated carbon | -119 | -116 |
| CCCC([SiH3])Cl + chlorine, ClCl ⇌ CCC(Cl)C([SiH3])Cl + hydrogen chloride, Cl | chlorination of a saturated carbon | -127 | -123 |
| CCCC([SiH3])Cl + water, O ⇌ CCCC(O)[SiH3] + hydrogen chloride, Cl | exchange of chlorine for hydroxyl | 37 | 38 |
| CCCC([SiH3])Cl ⇌ CCC=C[SiH3] + hydrogen chloride, Cl | loss of hydrogen chloride | 50 | 7 |
| CCCC([SiH3])Cl + methane, C ⇌ CC([SiH3])Cl + propane, CCC | exchange of groups with methane | 13 | 7 |
| CCCC([SiH3])Cl + chlorine, ClCl ⇌ [SiH3]C(Cl)CCCCl + hydrogen chloride, Cl | chlorination of a saturated carbon | -123 | -118 |
| CCCCC(F)Cl + methane, C ⇌ propane, CCC + CCC(F)Cl | exchange of groups with methane | 11 | 6 |
| CCCCC(F)Cl + chlorine, ClCl ⇌ CC(Cl)CCC(F)Cl + hydrogen chloride, Cl | chlorination of a saturated carbon | -133 | -128 |
| CCCCC(F)Cl + methane, C ⇌ ethane, CC + CCCC(F)Cl | exchange of groups with methane | 11 | 9 |
| CCCCC(F)Cl + chlorine, ClCl ⇌ CCCCC(F)(Cl)Cl + hydrogen chloride, Cl | chlorination of a saturated carbon | -116 | -112 |
| CCCCC(F)Cl ⇌ CCCC=CF + hydrogen chloride, Cl | loss of hydrogen chloride | 69 | 24 |
| CCCCC(F)Cl + water, O ⇌ CCCCC(O)F + hydrogen chloride, Cl | exchange of chlorine for hydroxyl | -11 | -9 |